# Computed effects of one substituent (isolated molecules, 298.15 K, from a machine-learned potential, ±0.6 kcal/mol)

## Bond dissociation enthalpy

| substituent | molecule | product | bond dissociation enthalpy (kcal/mol) |
| --- | --- | --- | --- |
| 4-pyridyl | N#CC(N)(CCc1ccccc1)c1ccncc1 | N#C[C](CCc1ccccc1)c1ccncc1 + [NH2] | 68.3 |
| acetyl | CC(=O)C(N)(C#N)CCc1ccccc1 | CC(=O)[C](C#N)CCc1ccccc1 + [NH2] | 71.6 |
| fluoro | N#CC(N)(F)CCc1ccccc1 | N#C[C](F)CCc1ccccc1 + [NH2] | 86.2 |
| allyl | C=CCC(N)(C#N)CCc1ccccc1 | C=CC[C](C#N)CCc1ccccc1 + [NH2] | 77.5 |
| 2-furyl | N#CC(N)(CCc1ccccc1)c1ccco1 | N#C[C](CCc1ccccc1)c1ccco1 + [NH2] | 62.9 |

## Deprotonation enthalpy

| substituent | molecule | product | deprotonation enthalpy (kcal/mol) |
| --- | --- | --- | --- |
| 4-methylphenyl | CC(=O)Cc1ccc(C)cc1 | CC(=O)[CH-]c1ccc(C)cc1 | 351.2 |
| bromo | CC(=O)CBr | CC(=O)[CH-]Br | 357.8 |
| 2-furyl | CC(=O)Cc1ccco1 (2-(2-oxopropyl)furan) | CC(=O)[CH-]c1ccco1 | 353.8 |
| methylsulfonyloxy | CC(=O)COS(C)(=O)=O | CC(=O)[CH-]OS(C)(=O)=O | 347.0 |
| nitro | CC(=O)C[N+](=O)[O-] | CC(=O)[CH-][N+](=O)[O-] | 331.7 |